Reaction enthalpies from bond strengths (calculated, gas phase, 298.15 K, bond dissociation enthalpies in kJ/mol, ±2 kJ/mol)

N#CC1CCC(CN)C1 + Cl → NCC1CCC(Cl)C1 + C#N; broken C-C in N#CC1CCC(CN)C1 493.7, Cl-H in Cl 431.1; formed C-Cl in NCC1CCC(Cl)C1 349.1, C-H in C#N 528.3; ΔH 924.8 - 877.4 = 47.4 kJ/mol